# Tautomeric equilibria (computed, gas phase, 298.15 K, ±1.5 kJ/mol)

tautomer A       tautomer B                ΔH (A to B) (kJ/mol)  ΔG (A to B) (kJ/mol)
OC=C1CO1         O=CC1CO1 (formyloxirane)  -79                   -78
CC(N)(O)C=C(O)O  CC(N)(O)CC(=O)O           -91                   -91
C=C(O)N=CP(C)C   CC(=O)N=CP(C)C            -63                   -66
C=C(O)C=CCCF     CC(=O)CC=CCF              -32                   -36
CC(=O)C=CCCF     CC(=O)CC=CCF              11                    9
C=C(O)CC=CCF     CC(=O)CC=CCF              -48                   -52
CC(O)=CC=CCF     CC(=O)CC=CCF              -23                   -27